## Calculated conformers (gas phase, atoms numbered as in the SMILES, hydrogens last, ±0.4 kJ/mol)

### CNc1occ(P(C)C)c1Cl

| conformer | shape | energy above the lowest (kJ/mol) |
| --- | --- | --- |
| 1 | C1-N2-C3-O4 -42°; C5-C6-P7-C8 129° | 0.00 |
| 2 | C1-N2-C3-O4 41°; C5-C6-P7-C8 10° | 2.25 |
| 3 | C1-N2-C3-O4 -122°; C5-C6-P7-C8 131° | 6.35 |
| 4 | C1-N2-C3-O4 -145°; C5-C6-P7-C8 -8° | 8.05 |

### C1CC([C@@H]2CCN2)C1

| conformer | shape | energy above the lowest (kJ/mol) |
| --- | --- | --- |
| 1 | C2-C3-C4-C5 163° | 0.00 |
| 2 | C2-C3-C4-C5 -81° | 0.41 |
| 3 | C2-C3-C4-C5 -83° | 1.65 |
| 4 | C2-C3-C4-C5 177° | 2.55 |

### Cc1nc(N(C)C=O)c2cc(OC(=O)c3cccs3)ncc2n1

| conformer | shape | energy above the lowest (kJ/mol) |
| --- | --- | --- |
| 1 | N3-C4-N5-C6 23°; C4-N5-C7-O8 172°; C10-C11-O12-C13 -53°; C11-O12-C13-O14 1°; O12-C13-C15-C16 1° | 0.00 |
| 2 | N3-C4-N5-C6 139°; C4-N5-C7-O8 172°; C10-C11-O12-C13 49°; C11-O12-C13-O14 -2°; O12-C13-C15-C16 -180° | 1.36 |
| 3 | N3-C4-N5-C6 -23°; C4-N5-C7-O8 -171°; C10-C11-O12-C13 -109°; C11-O12-C13-O14 8°; O12-C13-C15-C16 -179° | 2.01 |
| 4 | N3-C4-N5-C6 24°; C4-N5-C7-O8 172°; C10-C11-O12-C13 -105°; C11-O12-C13-O14 7°; O12-C13-C15-C16 2° | 2.35 |
| 5 | N3-C4-N5-C6 24°; C4-N5-C7-O8 172°; C10-C11-O12-C13 65°; C11-O12-C13-O14 -1°; O12-C13-C15-C16 180° | 2.82 |

### NCOCc1ccc(Cl)cc1

| conformer | shape | energy above the lowest (kJ/mol) |
| --- | --- | --- |
| 1 | H12-N1-C2-O3 62°; N1-C2-O3-C4 -179°; C2-O3-C4-C5 71°; O3-C4-C5-C6 -134° | 0.00 |
| 2 | H12-N1-C2-O3 -61°; N1-C2-O3-C4 -179°; C2-O3-C4-C5 -179°; O3-C4-C5-C6 -165° | 1.24 |
| 3 | H12-N1-C2-O3 -154°; N1-C2-O3-C4 64°; C2-O3-C4-C5 68°; O3-C4-C5-C6 46° | 4.95 |
| 4 | H12-N1-C2-O3 153°; N1-C2-O3-C4 -65°; C2-O3-C4-C5 -177°; O3-C4-C5-C6 -146° | 8.36 |
| 5 | H12-N1-C2-O3 80°; N1-C2-O3-C4 -177°; C2-O3-C4-C5 -71°; O3-C4-C5-C6 145° | 15.36 |

### ON[C@@]12CCC[C@@H]1N[C@@](Cl)([C@@H](O)Oc1nnc[nH]1)CC2

| conformer | shape | energy above the lowest (kJ/mol) |
| --- | --- | --- |
| 1 | H21-O1-N2-C3 125°; O1-N2-C3-C4 -63°; N8-C9-C11-O12 180°; C9-C11-O12-H32 -170°; C9-C11-O13-C14 176°; N2 on C3 axial; C4 on C3 equatorial; C6 on C7 axial; Cl10 on C9 axial; C11 on C9 equatorial; hydrogen bond O12-H···N15 2.10 Å | 0.00 |
| 2 | H21-O1-N2-C3 -124°; O1-N2-C3-C4 69°; N8-C9-C11-O12 60°; C9-C11-O12-H32 -174°; C9-C11-O13-C14 176°; hydrogen bond O12-H···N15 2.04 Å | 10.36 |
| 3 | H21-O1-N2-C3 -126°; O1-N2-C3-C4 74°; N8-C9-C11-O12 62°; C9-C11-O12-H32 -173°; C9-C11-O13-C14 175°; N2 on C3 equatorial; C4 on C3 axial; C6 on C7 equatorial; Cl10 on C9 equatorial; C11 on C9 axial; hydrogen bond O12-H···N15 2.02 Å | 14.88 |
| 4 | H21-O1-N2-C3 -121°; O1-N2-C3-C4 -163°; N8-C9-C11-O12 62°; C9-C11-O12-H32 -172°; C9-C11-O13-C14 175°; N2 on C3 equatorial; C4 on C3 axial; C6 on C7 equatorial; Cl10 on C9 equatorial; C11 on C9 axial; hydrogen bond O12-H···N15 2.04 Å | 17.49 |
| 5 | H21-O1-N2-C3 125°; O1-N2-C3-C4 174°; N8-C9-C11-O12 -173°; C9-C11-O12-H32 47°; C9-C11-O13-C14 107° | 18.16 |

### ON[C@@]12CCC[C@@H]1N[C@@](Cl)([C@H](O)Oc1nnc[nH]1)CC2

| conformer | shape | energy above the lowest (kJ/mol) |
| --- | --- | --- |
| 1 | H21-O1-N2-C3 -124°; O1-N2-C3-C4 79°; N8-C9-C11-O12 67°; C9-C11-O12-H32 173°; C9-C11-O13-C14 -174°; N2 on C3 axial; C4 on C3 equatorial; C6 on C7 axial; Cl10 on C9 axial; C11 on C9 equatorial; hydrogen bond O12-H···N15 2.08 Å | 0.00 |
| 2 | H21-O1-N2-C3 -124°; O1-N2-C3-C4 -50°; N8-C9-C11-O12 41°; C9-C11-O12-H32 -28°; C9-C11-O13-C14 70°; N2 on C3 axial; C4 on C3 equatorial; C6 on C7 axial; Cl10 on C9 axial; C11 on C9 equatorial; hydrogen bond N8-H···N15 1.93 Å; hydrogen bond O12-H···N8 2.07 Å | 6.38 |
| 3 | H21-O1-N2-C3 -132°; O1-N2-C3-C4 -164°; N8-C9-C11-O12 42°; C9-C11-O12-H32 -26°; C9-C11-O13-C14 70°; N2 on C3 axial; C4 on C3 equatorial; C6 on C7 axial; Cl10 on C9 axial; C11 on C9 equatorial; hydrogen bond N8-H···N15 1.91 Å; hydrogen bond O12-H···N8 2.06 Å | 16.95 |
| 4 | H21-O1-N2-C3 -128°; O1-N2-C3-C4 73°; N8-C9-C11-O12 141°; C9-C11-O12-H32 -64°; C9-C11-O13-C14 70°; N2 on C3 axial; C4 on C3 equatorial; C6 on C7 axial; Cl10 on C9 axial; C11 on C9 equatorial; hydrogen bond O12-H···N15 2.06 Å | 21.29 |
| 5 | H21-O1-N2-C3 -127°; O1-N2-C3-C4 -164°; N8-C9-C11-O12 176°; C9-C11-O12-H32 172°; C9-C11-O13-C14 -176°; N2 on C3 axial; C4 on C3 equatorial; C6 on C7 axial; Cl10 on C9 axial; C11 on C9 equatorial; hydrogen bond O12-H···N15 2.08 Å | 24.28 |